Reaction enthalpies from bond strengths, calculated (isolated molecules, 298.15 K, bond dissociation enthalpies in kJ/mol, ±1.9 kJ/mol)

Cc1cc(C)on1 + ammonia, N -> methylamine, CN + Cc1ccno1: ΔH 67 kJ/mol
  broken: C-C in Cc1cc(C)on1 458, N-H in ammonia, N 449
  formed: C-N in methylamine, CN 352, C-H in Cc1ccno1 488